## Electron affinities of radicals (computed, isolated molecules, 298.15 K, ±1.9 kJ/mol)

radical: anion; electron affinity (kJ/mol)
- CCN1CCC([S])C1: CCN1CCC([S-])C1; 209.6